**Conformers (computed, isolated molecules, atoms numbered as in the SMILES, hydrogens last, machine-learned potential, ±0.1 kcal/mol)**

O=C(Nc1nnno1)c1nc([N+](=O)[O-])no1

| conformer | shape | ΔE (kcal/mol) |
| --- | --- | --- |
| 1 | O1-C2-N3-C4 0°; C2-N3-C4-N5 180°; O1-C2-C9-N10 180°; N10-C11-N12-O13 -180° | 0.00 |
| 2 | O1-C2-N3-C4 0°; C2-N3-C4-N5 0°; O1-C2-C9-N10 -180°; N10-C11-N12-O13 1° | 1.40 |
| 3 | O1-C2-N3-C4 0°; C2-N3-C4-N5 -180°; O1-C2-C9-N10 0°; N10-C11-N12-O13 -1° | 3.25 |
| 4 | O1-C2-N3-C4 -159°; C2-N3-C4-N5 10°; O1-C2-C9-N10 -121°; N10-C11-N12-O13 0° | 4.20 |
| 5 | O1-C2-N3-C4 0°; C2-N3-C4-N5 1°; O1-C2-C9-N10 0°; N10-C11-N12-O13 179° | 4.89 |

CSc1cncc(CC(C)(C)C)c1

| conformer | shape | ΔE (kcal/mol) |
| --- | --- | --- |
| 1 | C1-S2-C3-C4 1°; C6-C7-C8-C9 -91°; C7-C8-C9-C10 -61° | 0.00 |
| 2 | C1-S2-C3-C4 178°; C6-C7-C8-C9 -93°; C7-C8-C9-C10 179° | 0.08 |
| 3 | C1-S2-C3-C4 92°; C6-C7-C8-C9 -92°; C7-C8-C9-C10 -179° | 0.73 |

CC(C)NS(=O)(=O)c1cnc(O)nn1

| conformer | shape | ΔE (kcal/mol) |
| --- | --- | --- |
| 1 | C1-C2-N4-S5 -142°; C2-N4-S5-O6 178°; N4-S5-C8-C9 -145°; N10-C11-O12-H24 -180° | 0.00 |
| 2 | C1-C2-N4-S5 -73°; C2-N4-S5-O6 -169°; N4-S5-C8-C9 -137°; N10-C11-O12-H24 -180° | 0.44 |
| 3 | C1-C2-N4-S5 129°; C2-N4-S5-O6 34°; N4-S5-C8-C9 -136°; N10-C11-O12-H24 -180° | 0.80 |
| 4 | C1-C2-N4-S5 108°; C2-N4-S5-O6 -34°; N4-S5-C8-C9 136°; N10-C11-O12-H24 0° | 1.47 |
| 5 | C1-C2-N4-S5 -161°; C2-N4-S5-O6 7°; N4-S5-C8-C9 -104°; N10-C11-O12-H24 -180° | 2.11 |

C=CC/C=N/CC=O

| conformer | shape | ΔE (kcal/mol) |
| --- | --- | --- |
| 1 | C1-C2-C3-C4 -114°; C2-C3-C4-N5 -117°; C4-N5-C6-C7 -127°; N5-C6-C7-O8 150° | 0.00 |
| 2 | C1-C2-C3-C4 115°; C2-C3-C4-N5 114°; C4-N5-C6-C7 -130°; N5-C6-C7-O8 154° | 0.00 |
| 3 | C1-C2-C3-C4 16°; C2-C3-C4-N5 -117°; C4-N5-C6-C7 -126°; N5-C6-C7-O8 149° | 0.44 |
| 4 | C1-C2-C3-C4 20°; C2-C3-C4-N5 -115°; C4-N5-C6-C7 -85°; N5-C6-C7-O8 18° | 0.75 |
| 5 | C1-C2-C3-C4 -117°; C2-C3-C4-N5 -113°; C4-N5-C6-C7 -95°; N5-C6-C7-O8 18° | 0.95 |